Calculated reaction enthalpies from bond strengths (gas phase, 298.15 K, bond dissociation enthalpies in kcal/mol, ±0.5 kcal/mol):

OCC1CCN=N1 + OO -> OCO + OC1CCN=N1: ΔH -57.5 kcal/mol
  broken: C-C in OCC1CCN=N1 74.6, O-O in OO 50.1
  formed: C-O in OCO 98.7, C-O in OC1CCN=N1 83.5